# Calculated bond dissociation enthalpies (gas phase, 298.15 K, ±2 kJ/mol)

## CC(C)c1ccncc1Cc1ccccc1

bond: radicals formed | bond dissociation enthalpy (kJ/mol)
- C-H: CC(C)c1ccncc1Cc1cc[c]cc1 + hydrogen atom, [H] | 473
- C-H: CC(C)c1ccncc1Cc1c[c]ccc1 + hydrogen atom, [H] | 471
- C-H: CC(C)c1ccncc1Cc1[c]cccc1 + hydrogen atom, [H] | 471
- C-H: CC(C)c1[c]cncc1Cc1ccccc1 + hydrogen atom, [H] | 469
- C-H: CC(C)c1c[c]ncc1Cc1ccccc1 + hydrogen atom, [H] | 450
- C-H: CC(C)c1ccn[c]c1Cc1ccccc1 + hydrogen atom, [H] | 447
- C-C: isopropyl radical, C[CH]C + [c]1ccncc1Cc1ccccc1 | 425
- C-H: [CH2]C(C)c1ccncc1Cc1ccccc1 + hydrogen atom, [H] | 424
- C-C: [CH2]c1cnccc1C(C)C + phenyl radical, [c]1ccccc1 | 385
- C-C: CC(C)c1[c]cncc1 + benzyl radical, [CH2]c1ccccc1 | 383
- C-H: C[C](C)c1ccncc1Cc1ccccc1 + hydrogen atom, [H] | 382
- C-H: CC(C)c1ccncc1[CH]c1ccccc1 + hydrogen atom, [H] | 363
- C-C: methyl radical, [CH3] + C[CH]c1ccncc1Cc1ccccc1 | 323

## CC(C)c1ccncc1O

- C-H: CC(C)c1[c]cncc1O + hydrogen atom, [H] | 470
- C-O: CC(C)c1[c]cncc1 + hydroxyl radical, [OH] | 463
- C-H: CC(C)c1c[c]ncc1O + hydrogen atom, [H] | 454
- C-H: CC(C)c1ccn[c]c1O + hydrogen atom, [H] | 443
- C-C: isopropyl radical, C[CH]C + Oc1[c]ccnc1 | 424
- C-H: [CH2]C(C)c1ccncc1O + hydrogen atom, [H] | 423
- C-H: C[C](C)c1ccncc1O + hydrogen atom, [H] | 371
- O-H: CC(C)c1ccncc1[O] + hydrogen atom, [H] | 359
- C-C: methyl radical, [CH3] + C[CH]c1ccncc1O | 318

## CC(C)c1ccncc1S

- C-H: CC(C)c1[c]cncc1S + hydrogen atom, [H] | 468
- C-H: CC(C)c1ccn[c]c1S + hydrogen atom, [H] | 451
- C-H: CC(C)c1c[c]ncc1S + hydrogen atom, [H] | 450
- C-H: [CH2]C(C)c1ccncc1S + hydrogen atom, [H] | 425
- C-C: isopropyl radical, C[CH]C + Sc1[c]ccnc1 | 422
- C-H: C[C](C)c1ccncc1S + hydrogen atom, [H] | 373
- C-S: CC(C)c1[c]cncc1 + sulfanyl radical, [SH] | 365
- S-H: CC(C)c1ccncc1[S] + hydrogen atom, [H] | 333
- C-C: methyl radical, [CH3] + C[CH]c1ccncc1S | 317

## CC(C)c1ccncc1S(C)(=O)=O

- C-H: CC(C)c1[c]cncc1S(C)(=O)=O + hydrogen atom, [H] | 470
- C-H: CC(C)c1c[c]ncc1S(C)(=O)=O + hydrogen atom, [H] | 451
- C-H: CC(C)c1ccn[c]c1S(C)(=O)=O + hydrogen atom, [H] | 449
- C-H: [CH2]S(=O)(=O)c1cnccc1C(C)C + hydrogen atom, [H] | 435
- C-C: isopropyl radical, C[CH]C + CS(=O)(=O)c1[c]ccnc1 | 425
- C-H: [CH2]C(C)c1ccncc1S(C)(=O)=O + hydrogen atom, [H] | 424
- C-H: C[C](C)c1ccncc1S(C)(=O)=O + hydrogen atom, [H] | 386
- C-S: CC(C)c1[c]cncc1 + C[S](=O)=O | 337
- C-C: methyl radical, [CH3] + C[CH]c1ccncc1S(C)(=O)=O | 321
- C-S: CC(C)c1ccncc1[S](=O)=O + methyl radical, [CH3] | 299

## CC(C)c1cnccc1-c1ccccc1

- C-C: CC(C)c1[c]ccnc1 + phenyl radical, [c]1ccccc1 | 479
- C-H: CC(C)c1cnccc1-c1[c]cccc1 + hydrogen atom, [H] | 474
- C-H: CC(C)c1cnc[c]c1-c1ccccc1 + hydrogen atom, [H] | 473
- C-H: CC(C)c1cnccc1-c1cc[c]cc1 + hydrogen atom, [H] | 472
- C-H: CC(C)c1cnccc1-c1c[c]ccc1 + hydrogen atom, [H] | 469
- C-H: CC(C)c1cn[c]cc1-c1ccccc1 + hydrogen atom, [H] | 450
- C-H: CC(C)c1[c]nccc1-c1ccccc1 + hydrogen atom, [H] | 443
- C-H: [CH2]C(C)c1cnccc1-c1ccccc1 + hydrogen atom, [H] | 423
- C-C: isopropyl radical, C[CH]C + [c]1cnccc1-c1ccccc1 | 414
- C-H: C[C](C)c1cnccc1-c1ccccc1 + hydrogen atom, [H] | 369
- C-C: methyl radical, [CH3] + C[CH]c1cnccc1-c1ccccc1 | 317

## CC(C)c1cnccc1Br

- C-H: CC(C)c1cnc[c]c1Br + hydrogen atom, [H] | 477
- C-H: CC(C)c1cn[c]cc1Br + hydrogen atom, [H] | 451
- C-H: CC(C)c1[c]nccc1Br + hydrogen atom, [H] | 443
- C-C: isopropyl radical, C[CH]C + Brc1[c]cncc1 | 430
- C-H: [CH2]C(C)c1cnccc1Br + hydrogen atom, [H] | 424
- C-H: C[C](C)c1cnccc1Br + hydrogen atom, [H] | 381
- C-Br: CC(C)c1[c]ccnc1 + bromine atom, [Br] | 336
- C-C: methyl radical, [CH3] + C[CH]c1cnccc1Br | 320